**Calculated tautomers (gas phase, 298.15 K, from a machine-learned potential, ±1.6 kJ/mol)**

| tautomer A | tautomer B | ΔH (A to B) (kJ/mol) | ΔG (A to B) (kJ/mol) |
| --- | --- | --- | --- |
| N=C(O)c1cccc(Cl)c1 | NC(=O)c1cccc(Cl)c1 | -48 | -49 |
| N=C(O)c1cccc(O)c1 | NC(=O)c1cccc(O)c1 | -49 | -50 |
| NC(=O)C1=CC=CC(=O)C1 | NC(=O)c1cccc(O)c1 | -77 | -74 |
| N=C(O)C1=CC=CC(=O)C1 | NC(=O)c1cccc(O)c1 | -120 | -119 |
| N=C(O)c1cccc([N+](=O)[O-])c1 | NC(=O)c1cccc([N+](=O)[O-])c1 | -49 | -50 |
| NCC1=CC=CC(=O)C1 | NCc1cccc(O)c1 | -71 | -69 |
| N=C1C=C(O)C=CC1 | Nc1cccc(O)c1 | -102 | -100 |
| N=C1C=CCC(O)=C1 | Nc1cccc(O)c1 | -89 | -89 |
| NC1=CC(=O)CC=C1 | Nc1cccc(O)c1 | -55 | -52 |
| N=C1C=CCC(=O)C1 | Nc1cccc(O)c1 | -79 | -77 |
| N=C1C=CCC(=S)C1 | Nc1cccc(S)c1 | -116 | -118 |
| N=C1C=C(S)C=CC1 | Nc1cccc(S)c1 | -107 | -106 |
| NC1=CC=CC(=S)C1 | Nc1cccc(S)c1 | -89 | -89 |
| N=C1CC=CC(=S)C1 | Nc1cccc(S)c1 | -109 | -111 |
| O=[N+]([O-])c1cccc(C=C(O)O)c1 | O=C(O)Cc1cccc([N+](=O)[O-])c1 | -85 | -85 |
| O=CC1=CC=CC(=S)C1 | O=Cc1cccc(S)c1 | -99 | -99 |